Bonds broken and formed, calculated (gas phase, 298.15 K, bond dissociation enthalpies in kcal/mol, ±0.5 kcal/mol)

C=CCC=CBr + BrBr (bromine) -> BrC=CBr + C=CCBr: ΔH -2.2 kcal/mol
  broken: C-C in C=CCC=CBr 85.7, Br-Br in BrBr (bromine) 46.0
  formed: C-Br in BrC=CBr 77.8, C-Br in C=CCBr 56.1